**Isomers (calculated, gas phase, 298.15 K, ±0.3 kcal/mol)**

C3H5N3O3

isomer                            ΔH relative to the lowest isomer listed (kcal/mol)
[N-]=[N+]=NCC(=O)OCO              0.0
N/C=N\C(=O)C[N+](=O)[O-]          19.7
N#C[C@@](N)(O)C[N+](=O)[O-]       32.4
NC(=O)[C@@H]1N[C@H]1[N+](=O)[O-]  33.4
N#C[C@@](O)(CN)[N+](=O)[O-]       36.0
NCC(=O)/N=C\[N+](=O)[O-]          40.8

C14H24F3N3O3

isomer                                                             ΔH relative to the lowest isomer listed (kcal/mol)
CCO[C@@H]1N[C@@H](N)[C@@H](O[C@@H]2CC[C@@H](C(C)=O)C2)CN1C(F)(F)F  0.0
CCO[C@@H]1N[C@@H](N)[C@H](O[C@@H]2CC[C@H](C(C)=O)C2)CN1C(F)(F)F    0.1
CCO[C@@H]1N[C@@H](N)[C@H](O[C@@H]2CC[C@@H](C(C)=O)C2)CN1C(F)(F)F   0.2
CCO[C@@H]1N[C@@H](N)[C@H](O[C@H]2CC[C@H](C(C)=O)C2)CN1C(F)(F)F     1.7

C7H10N2O4

isomer                              ΔH relative to the lowest isomer listed (kcal/mol)
CC(=O)O[C@@H]1C(=O)NC(=O)[C@H]1CN   0.0
CC(=O)O[C@@H]1C(=O)NC(=O)[C@@H]1CN  1.7